Relaxed molecules: calculated positions (Å); atoms in the order of the SMILES, hydrogens last

**CC(=S)[Si](C)(C)C**

Positions:
C1 -2.289 -0.569 0.809
C2 -1.310 0.536 0.551
S3 -1.678 2.095 0.850
Si4 0.419 0.163 -0.142
C5 0.589 -1.680 -0.403
C6 0.592 1.066 -1.762
C7 1.671 0.762 1.100
H8 -2.479 -1.119 -0.116
H9 -3.228 -0.187 1.205
H10 -1.861 -1.290 1.510
H11 0.468 -2.233 0.529
H12 -0.147 -2.056 -1.115
H13 1.579 -1.917 -0.798
H14 0.504 2.140 -1.604
H15 -0.181 0.763 -2.469
H16 1.563 0.863 -2.217
H17 2.687 0.549 0.762
H18 1.530 0.277 2.067
H19 1.573 1.837 1.245

Angles: C1–C2–S3 122°, C1–C2–Si4 121°, S3–C2–Si4 117°, C2–Si4–C5 109°, C2–Si4–C6 108°, C2–Si4–C7 108°, C5–Si4–C6 110°, C5–Si4–C7 110°, C6–Si4–C7 111°

**C[S@](=O)CC(=O)NO**

Positions:
C1 1.095 1.272 1.075
S2 -0.602 1.372 0.517
O3 -1.391 0.470 1.408
C4 -0.390 0.517 -1.075
C5 0.368 -0.784 -0.948
O6 1.524 -0.902 -1.312
N7 -0.285 -1.769 -0.285
O8 -1.663 -1.715 -0.108
H9 1.734 1.796 0.367
H10 1.391 0.229 1.165
H11 1.120 1.762 2.045
H12 -1.400 0.373 -1.451
H13 0.174 1.185 -1.722
H14 0.084 -2.704 -0.322
H15 -1.760 -1.103 0.648

Angles: C1–S2–O3 106°, C1–S2–C4 98°, O3–S2–C4 107°, S2–C4–C5 113°, C4–C5–O6 122°, C4–C5–N7 115°, O6–C5–N7 122°, C5–N7–O8 121°